**Reaction thermochemistry (calculated, gas phase, 298.15 K, ±0.03 eV)**

reaction                                                           type                                                               reaction enthalpy (eV)
C#Cc1cc(C)on1 + NC=O ⇌ C#Cc1cc(C(N)=O)on1 + C                      reverse of the exchange of groups with methane                     -0.211
C#Cc1noc(C(N)=O)c1Cl + Cl ⇌ C#Cc1cc(C(N)=O)on1 + ClCl              reverse of the chlorination of the aromatic ring                   0.980
C#Cc1cc(C(=O)O)on1 + N ⇌ C#Cc1cc(C(N)=O)on1 + O                    reverse of the hydrolysis of the C(=O)-N bond                      -0.211
C=Cc1cc(C(N)=O)on1 ⇌ C#Cc1cc(C(N)=O)on1 + [H][H]                   reverse of the hydrogenation of the C#C bond to C=C                1.960
C=Cc1cc(C2CO2)no1 ⇌ C#Cc1cc(C2CO2)no1 + [H][H]                     reverse of the hydrogenation of the C#C bond to C=C                1.957
C#Cc1cc(C(O)CO)no1 ⇌ C#Cc1cc(C2CO2)no1 + O                         reverse of the opening of the epoxide with water                   1.043
C#C + Cc1cc(C2CO2)no1 ⇌ C#Cc1cc(C2CO2)no1 + C                      reverse of the exchange of groups with methane                     -0.124
C#Cc1onc(C2CO2)c1Cl + Cl ⇌ C#Cc1cc(C2CO2)no1 + ClCl                reverse of the chlorination of the aromatic ring                   0.998
C#Cc1cc(CCBr)on1 ⇌ C#Cc1cc(C=C)on1 + Br                            reverse of the addition of hydrogen bromide to the C=C bond        0.625
C#Cc1noc(C=C)c1Cl + Cl ⇌ C#Cc1cc(C=C)on1 + ClCl                    reverse of the chlorination of the aromatic ring                   1.080
C#Cc1cc(C)on1 + C=C ⇌ C#Cc1cc(C=C)on1 + C                          reverse of the exchange of groups with methane                     -0.257
C#Cc1cc(C2CC=CCC2)on1 ⇌ C#Cc1cc(C=C)on1 + C=CC=C                   reverse of the Diels-Alder reaction with 1,3-butadiene             1.656
C#Cc1cc(CO)on1 ⇌ C#Cc1cc(C=O)on1 + [H][H]                          reverse of the hydrogenation of the C=O bond                       0.780
C#Cc1cc(C(O)OC)on1 ⇌ C#Cc1cc(C=O)on1 + CO                          reverse of the addition of methanol to the carbonyl group          0.474
C#Cc1noc(C=O)c1[N+](=O)[O-] + O ⇌ C#Cc1cc(C=O)on1 + O[N+](=O)[O-]  reverse of the nitration of the aromatic ring with nitric acid     0.776
C#Cc1cc(C(O)C#N)on1 ⇌ C#Cc1cc(C=O)on1 + C#N                        reverse of the addition of hydrogen cyanide to the carbonyl group  0.396